**Computed imine formation with methylamine with CN by substituent (gas phase, 298.15 K, ±2 kJ/mol)**

substituent: molecule | product | reaction enthalpy (kJ/mol)
dimethoxyphosphoryloxy: COP(=O)(OC)OCC(=O)CS | CN=C(CS)COP(=O)(OC)OC + O | -7.8
carbamoyl: NC(=O)CC(=O)CS | CN=C(CS)CC(N)=O + O | -5.5
hydroxymethyl: O=C(CS)CCO | CN=C(CS)CCO + O | -4.6
phenyl: O=C(CS)Cc1ccccc1 | CN=C(CS)Cc1ccccc1 + O | -4.1
acetamido: CC(=O)NCC(=O)CS | CN=C(CS)CNC(C)=O + O | -2.9
dimethoxyphosphoryl: COP(=O)(CC(=O)CS)OC | CN=C(CS)CP(=O)(OC)OC + O | -2.0
tert-butyl: CC(C)(C)CC(=O)CS | CN=C(CS)CC(C)(C)C + O | 2.7
aminomethyl: NCCC(=O)CS | CN=C(CS)CCN + O | 2.7